## Bonds broken and formed, calculated (gas phase, 298.15 K, bond dissociation enthalpies in kJ/mol, ±2 kJ/mol)

CC(=O)CCCN(C)C + Cl → CC(=O)CCl + CCN(C)C: ΔH 46 kJ/mol
  broken: C-C in CC(=O)CCCN(C)C 357, Cl-H in Cl 431
  formed: C-Cl in CC(=O)CCl 319, C-H in CCN(C)C 423